Relaxed molecules: calculated positions (pm); atoms in the order of the SMILES, hydrogens last

O=[N+]([O-])/C=C/C=C\C=C/CO

Double bonds: O1=N2, C4=C5, C6=C7, C8=C9

C4=C5 E: N2 and C6 on opposite sides
C6=C7 Z: C5 and C8 on the same side
C8=C9 Z: C7 and C10 on the same side

20
O=[N+]([O-])/C=C/C=C\C=C/CO
O -261.2 -1.2 -477.8
N -187.4 -41.2 -388.4
O -130.0 -149.2 -387.8
C -169.6 49.1 -276.3
C -91.4 14.7 -173.6
C -71.1 101.6 -60.0
C 5.2 72.1 47.6
C 78.5 -51.3 68.0
C 154.7 -80.4 175.0
C 178.2 5.6 295.0
O 137.8 -60.9 414.2
H -224.7 140.8 -288.1
H -43.3 -81.8 -178.1
H -121.6 197.3 -62.3
H 11.3 147.0 125.3
H 71.6 -126.6 -9.4
H 203.3 -177.0 178.6
H 284.9 23.8 307.1
H 129.2 102.6 286.4
H 45.4 -84.7 404.6

N#Cc1ccc([C@@H]2CC[C@@H](CF)C2=O)cc1

Double bond: C13=O14
Triple bond: N1#C2
Aromatic bonds: C3:C4, C3:C16, C4:C5, C5:C6, C6:C15, C15:C16

C10 [C@@H]: H24, C11, C13 clockwise seen from C9

28
N#Cc1ccc([C@@H]2CC[C@@H](CF)C2=O)cc1
N -176.4 -199.7 -581.5
C -137.4 -160.9 -479.7
C -88.7 -113.2 -353.5
C -115.1 18.0 -313.3
C -67.6 63.5 -191.4
C 6.1 -20.6 -107.5
C 55.6 32.0 24.3
C 137.3 -60.4 114.5
C 134.8 10.6 250.2
C -8.9 61.2 262.5
C -29.2 185.8 345.0
F 51.7 287.2 294.9
C -54.5 82.5 118.1
O -159.6 131.5 85.9
C 32.0 -151.2 -148.9
C -14.9 -197.8 -271.0
H -172.2 83.2 -377.7
H -88.8 164.6 -160.2
H 115.9 121.8 5.5
H 238.0 -77.7 77.3
H 87.4 -157.2 123.3
H 163.5 -54.6 332.4
H 203.1 95.6 248.9
H -73.7 -17.1 303.4
H -1.3 169.9 449.1
H -132.4 219.7 338.5
H 89.8 -217.7 -86.3
H 5.7 -298.9 -302.7

C=CCC#CC[S@@](C)=O

Double bonds: C1=C2, S7=O9
Triple bond: C4#C5

19
C=CCC#CC[S@@](C)=O
C -27.1 -238.7 17.1
C -60.9 -214.5 143.6
C -101.7 -80.4 199.1
C -91.0 28.1 102.0
C -80.4 113.9 18.0
C -59.7 207.3 -90.9
S 54.1 139.5 -217.9
C 195.1 116.2 -109.6
O 5.4 4.3 -253.0
H 0.2 -338.6 -13.5
H -26.6 -161.0 -58.4
H -61.0 -295.3 215.8
H -204.4 -86.3 235.8
H -40.1 -57.0 286.2
H -17.3 302.3 -58.2
H -152.1 227.0 -145.1
H 273.4 72.2 -170.8
H 166.5 48.4 -29.4
H 227.5 212.6 -70.7